Calculated conformers (isolated molecules, atoms numbered as in the SMILES, hydrogens last, ±0.4 kJ/mol)

CN(C)[C@@H]1CC[C@H](C(N)=O)C1=O

conformer: shape | ΔE (kJ/mol)
- 1: C1-N2-C4-C5 -160°; C6-C7-C8-N9 -175°; C7-C8-N9-H25 172°; hydrogen bond N9-H···O12 2.20 Å | 0.00
- 2: C1-N2-C4-C5 -169°; C6-C7-C8-N9 -173°; C7-C8-N9-H25 20°; hydrogen bond N9-H···O12 2.14 Å | 1.29
- 3: C1-N2-C4-C5 59°; C6-C7-C8-N9 -173°; C7-C8-N9-H25 173°; hydrogen bond N9-H···O12 2.16 Å | 3.18
- 4: C1-N2-C4-C5 -172°; C6-C7-C8-N9 -173°; C7-C8-N9-H25 172°; hydrogen bond N9-H···O12 2.08 Å | 7.09
- 5: C1-N2-C4-C5 -73°; C6-C7-C8-N9 -171°; C7-C8-N9-H25 172°; hydrogen bond N9-H···O12 2.07 Å | 11.32

CN(C)[C@@H]1CC[C@@H](C=O)C1=O

- 1: C1-N2-C4-C5 -49°; C6-C7-C8-O9 -4° | 0.00
- 2: C1-N2-C4-C5 72°; C6-C7-C8-O9 -4° | 0.21
- 3: C1-N2-C4-C5 60°; C6-C7-C8-O9 -3° | 3.49
- 4: C1-N2-C4-C5 -172°; C6-C7-C8-O9 0° | 5.49

CN(C)[C@@H]1CC[C@H](C=O)C1=O

- 1: C1-N2-C4-C5 -160°; C6-C7-C8-O9 2° | 0.00
- 2: C1-N2-C4-C5 -49°; C6-C7-C8-O9 6° | 1.39
- 3: C1-N2-C4-C5 -50°; C6-C7-C8-O9 12° | 1.44
- 4: C1-N2-C4-C5 59°; C6-C7-C8-O9 3° | 3.79